Computed isomers (isolated molecules, 298.15 K):

**C18H17N (±0.8 kcal/mol)**

isomer: enthalpy above the lowest of these (kcal/mol)
c1ccc(CCCc2cccc3ccccc23)nc1: 3.2
Cc1cc(CCc2cccc3ccccc23)ccn1: 0.0

**C5H2F4N2 (±0.5 kcal/mol)**

Fc1cnc(C(F)(F)F)nc1: 10.7
Fc1cnc(C(F)(F)F)cn1: 6.9
Fc1ccnc(C(F)(F)F)n1: 2.3
Fc1ncc(C(F)(F)F)cn1: 0.0

**C11H16N4O4S2 (±0.3 kcal/mol)**

C=C(OC)[C@]1(NC(=O)c2nnsn2)CCC[C@@H]1S(C)(=O)=O: 1.3
C=C(OC)[C@]1(NC(=O)c2nnsn2)CCC[C@H]1S(C)(=O)=O: 0.0